## Computed bonds broken and formed (isolated molecules, 298.15 K, bond dissociation enthalpies in kcal/mol, machine-learned potential, ±0.5 kcal/mol)

CC(CO)c1cnno1 + hydrogen bromide, Br → bromomethane, CBr + OCCc1cnno1; broken C-C in CC(CO)c1cnno1 79.2, Br-H in hydrogen bromide, Br 87.2; formed C-Br in bromomethane, CBr 70.2, C-H in OCCc1cnno1 89.8; ΔH 166.4 - 160.0 = 6.4 kcal/mol